Computed geometry (gas phase, Å, at the energy minimum)

**C=CC[C@H](CO)COC(F)(F)F, C7H11F3O2**

Rotational constants (GHz): 2.145, 0.393, 0.368

23
C=CC[C@H](CO)COC(F)(F)F
C -1.7923 2.9912 -0.7718
C -0.9894 2.4643 0.1509
C -1.0109 1.0269 0.5661
C 0.2966 0.3003 0.2261
C 0.5221 0.2211 -1.2734
O -0.5690 -0.4993 -1.8371
C 0.2740 -1.0789 0.8496
O 1.5708 -1.6726 0.6341
C 1.6763 -2.9517 0.9977
F 2.9186 -3.3481 0.7790
F 1.3980 -3.1450 2.2941
F 0.8558 -3.7558 0.3112
H -1.7350 4.0367 -1.0379
H -2.5287 2.3835 -1.2814
H -0.2553 3.0982 0.6389
H -1.1718 0.9661 1.6459
H -1.8420 0.5159 0.0795
H 1.1368 0.8531 0.6564
H 1.4660 -0.2882 -1.4746
H 0.5690 1.2313 -1.6860
H -0.3939 -0.6345 -2.7688
H -0.4881 -1.6987 0.3798
H 0.0924 -1.0160 1.9218

**C=CC[C@H](CO)C[SiH3], C6H14OSi**

Rotational constants (GHz): 2.962, 0.897, 0.804

22
C=CC[C@H](CO)C[SiH3]
C -0.4320 -2.0432 2.3399
C -0.8186 -0.9833 1.6271
C -1.1397 -1.0206 0.1645
C -0.2484 -0.1307 -0.7196
C 1.2067 -0.5987 -0.7104
O 1.9023 -0.2820 0.4832
C -0.3725 1.3538 -0.3585
Si 0.3727 2.5359 -1.6053
H -0.2216 -1.9646 3.3970
H -0.3306 -3.0196 1.8830
H -0.9152 -0.0253 2.1265
H -1.0756 -2.0532 -0.1872
H -2.1754 -0.6975 0.0271
H -0.6037 -0.2717 -1.7466
H 1.2399 -1.6764 -0.9041
H 1.7611 -0.1068 -1.5091
H 1.4839 -0.7650 1.2007
H -1.4294 1.6167 -0.2527
H 0.0980 1.5418 0.6085
H 0.0485 3.9278 -1.2329
H 1.8402 2.4024 -1.6855
H -0.1907 2.2603 -2.9457

**C=CC[C@H](CO)c1ccc(F)cc1, C11H13FO**

Rotational constants (GHz): 1.019, 0.556, 0.422

26
C=CC[C@H](CO)c1ccc(F)cc1
C 0.8144 -3.0083 -0.5547
C -0.1084 -2.5161 0.2694
C -1.2236 -1.6116 -0.1485
C -1.1649 -0.2468 0.5509
C -2.4027 0.5753 0.2030
O -2.4557 1.8043 0.9002
C 0.0945 0.5176 0.2194
C 0.9451 0.9611 1.2300
C 2.1036 1.6771 0.9422
C 2.3971 1.9456 -0.3800
F 3.5138 2.6319 -0.6738
C 1.5765 1.5324 -1.4148
C 0.4261 0.8189 -1.1041
H 0.8001 -2.7786 -1.6123
H 1.6044 -3.6519 -0.1959
H -0.0593 -2.7606 1.3258
H -1.1999 -1.4777 -1.2322
H -2.1835 -2.0763 0.0947
H -1.1802 -0.4108 1.6318
H -2.4428 0.7387 -0.8801
H -3.2992 0.0283 0.4909
H -1.6494 2.2877 0.7021
H 0.6998 0.7422 2.2607
H 2.7687 2.0192 1.7209
H 1.8427 1.7657 -2.4348
H -0.2172 0.4927 -1.9107

**C=CC[C@H]([SiH3])CO, C5H12OSi**

Rotational constants (GHz): 3.103, 1.311, 0.996

19
C=CC[C@H]([SiH3])CO
C 2.0856 1.3955 -1.1955
C 1.7637 0.3050 -0.4980
C 0.5120 -0.4941 -0.7031
C -0.4048 -0.5634 0.5329
Si -1.8183 -1.7610 0.2116
C -0.9451 0.8044 0.9451
O 0.0204 1.6461 1.5535
H 3.0052 1.9320 -1.0118
H 1.4360 1.7712 -1.9759
H 2.4360 -0.0448 0.2791
H -0.0467 -0.0724 -1.5436
H 0.7970 -1.5102 -0.9910
H 0.1639 -0.9615 1.3808
H -1.2767 -3.0840 -0.1599
H -2.6507 -1.2642 -0.9054
H -2.6674 -1.8975 1.4119
H -1.3897 1.2951 0.0710
H -1.7321 0.6922 1.6907
H 0.7118 1.8118 0.9077